## Isomers (computed, isolated molecules, 298.15 K)

### C8H12F2O2S (±1 kJ/mol)

isomer	relative enthalpy (kJ/mol)
C=C[C@H](OC/C=C/[S@@](C)=O)C(F)F	0
C=C[C@H](OC/C=C/[S@](C)=O)C(F)F	6
C=C[C@H](OC/C=C\[S@](C)=O)C(F)F	15
C=C[C@H](OC/C=C\[S@@](C)=O)C(F)F	16

### C13H27NSSi (±1.1 kJ/mol)

isomer	relative enthalpy (kJ/mol)
CN[C@H]1CCC[C@@H]2CSCC[C@@]21[Si](C)(C)C	0
CN[C@H]1CCC[C@H]2CSCC[C@@]21[Si](C)(C)C	6
CN[C@H]1CCC[C@H]2CSCC[C@]21[Si](C)(C)C	12
CN[C@H]1CCC[C@@H]2CSCC[C@]21[Si](C)(C)C	17

### C13H14N2O2 (±3 kJ/mol)

isomer	relative enthalpy (kJ/mol)
C=C(C)[C@H]1C(=O)NC(=O)[C@@H]1c1ccc(N)cc1	0
C=CC[C@H]1C(=O)NC(=O)[C@@H]1c1ccc(N)cc1	7
Nc1ccc(CN(C=O)Cc2ccco2)cc1	111
Nc1cc2c(cc1Oc1cnco1)CCCC2	121
C#Cc1c(CC)c(C=C)cc(NN)c1C(=O)O	307
NC[C@@H]1C=C[C@H](c2ccc([N+](=O)[O-])cc2)C=C1	403

### C11H18F3N (±1 kJ/mol)

isomer	relative enthalpy (kJ/mol)
NC[C@H]1C[C@H](C(F)(F)F)[C@H]2CCCC[C@H]12	0
NC[C@H]1C[C@H](C(F)(F)F)[C@H]2CCCC[C@@H]12	6
NC[C@H]1C[C@@H](C(F)(F)F)[C@H]2CCCC[C@H]12	7
NC[C@H]1C[C@H](C(F)(F)F)[C@@H]2CCCC[C@H]12	26

### C6H10N2 (±0.8 kJ/mol)

isomer	relative enthalpy (kJ/mol)
CCN(C)/C=C/C#N	0
CCN(C)/C=C\C#N	5

### C7H14N2O (±1.9 kJ/mol)

isomer	relative enthalpy (kJ/mol)
NCC1(C(N)=O)CCCC1	0
C[C@H]1CCN(CN)C(=O)C1	15
CCC/C=N/CNC(C)=O	65
C=CCNC(=O)[C@H](N)CC	82
COC[C@](N)(C#N)C(C)C	134
ON[C@H]1CCC[C@H]2CN[C@H]21	300